# Dissociation curves of C#C/C=N/CF and N, N···N, computed (gas phase, molecules kept rigid in the shapes that they have in contact, zero with the same shapes far apart, machine-learned potential, ±0.1 kcal/mol)

{"distance_angstrom": 2.80, "interaction_energy_kcal_per_mol": -1.7}
{"distance_angstrom": 3.00, "interaction_energy_kcal_per_mol": -3.4}
{"distance_angstrom": 3.20, "interaction_energy_kcal_per_mol": -3.8}
{"distance_angstrom": 3.40, "interaction_energy_kcal_per_mol": -3.6}
{"distance_angstrom": 3.60, "interaction_energy_kcal_per_mol": -3.2}
{"distance_angstrom": 3.90, "interaction_energy_kcal_per_mol": -2.4}
{"distance_angstrom": 4.20, "interaction_energy_kcal_per_mol": -1.8}
{"distance_angstrom": 4.70, "interaction_energy_kcal_per_mol": -1.1}
{"distance_angstrom": 5.20, "interaction_energy_kcal_per_mol": -0.7}
{"distance_angstrom": 6.20, "interaction_energy_kcal_per_mol": -0.3}
{"distance_angstrom": 7.20, "interaction_energy_kcal_per_mol": -0.1}
{"distance_angstrom": 9.20, "interaction_energy_kcal_per_mol": 0.0}